# Conformers of CC(=O)[C@H]1C[C@H](N)[C@H]2NCC[C@@H]2N1, calculated (gas phase, atoms numbered as in the SMILES, hydrogens last, ±0.1 kcal/mol)

conformer,shape,ΔE (kcal/mol)
1,C1-C2-C4-C5 43°; C5-C6-N7-H21 -65°; C2 on C4 axial; N7 on C6 equatorial; N9 on C8 equatorial; C11 on C12 equatorial,0.00
2,C1-C2-C4-C5 -168°; C5-C6-N7-H21 -47°; C2 on C4 axial; N7 on C6 equatorial; N9 on C8 equatorial; C11 on C12 equatorial,0.57
3,C1-C2-C4-C5 42°; C5-C6-N7-H21 66°; C2 on C4 axial; N7 on C6 equatorial; N9 on C8 equatorial; C11 on C12 equatorial,0.79
4,C1-C2-C4-C5 -168°; C5-C6-N7-H21 174°; C2 on C4 axial; N7 on C6 equatorial; N9 on C8 equatorial; C11 on C12 equatorial,1.35
5,C1-C2-C4-C5 -167°; C5-C6-N7-H21 -49°; C2 on C4 axial; N7 on C6 equatorial; N9 on C8 equatorial; C11 on C12 equatorial,1.61